Proton affinities, computed (gas phase, 298.15 K, machine-learned potential, ±2 kJ/mol)

CN(C)C1C(=O)OCC1S:

{"ion_formed": "C[NH+](C)C1C(=O)OCC1S", "atom": "N", "proton_affinity_kj_per_mol": 930}
{"ion_formed": "CN(C)C1C(=[OH+])OCC1S", "atom": "O", "proton_affinity_kj_per_mol": 856}

C#Cc1nc2ccc(C=C)cc2[nH]1:

{"ion_formed": "C#Cc1[nH]c2cc(C=C)ccc2[nH+]1", "atom": "N", "proton_affinity_kj_per_mol": 957}

C=C(C)C(CB(O)O)OC(C)=O:

{"ion_formed": "C=C(C)C(CB(O)O)OC(C)=[OH+]", "atom": "O", "proton_affinity_kj_per_mol": 855}
{"ion_formed": "C=C(C)C(CB(O)O)[OH+]C(C)=O", "atom": "O", "proton_affinity_kj_per_mol": 816}

O=C1NC(=O)C(CO)N1:

{"ion_formed": "O=C1NC(=[OH+])C(CO)N1", "atom": "O", "proton_affinity_kj_per_mol": 842}
{"ion_formed": "O=C1NC(=[OH+])NC1CO", "atom": "O", "proton_affinity_kj_per_mol": 841}

ClC1CCN(c2ccccc2)C1:

{"ion_formed": "ClC1CC[NH+](c2ccccc2)C1", "atom": "N", "proton_affinity_kj_per_mol": 934}

c1ccc(OCc2ccc3c(ccc4nonc43)c2)cc1:

{"ion_formed": "c1ccc(OCc2ccc3c(ccc4[nH+]onc43)c2)cc1", "atom": "N", "proton_affinity_kj_per_mol": 850}
{"ion_formed": "c1ccc(OCc2ccc3c(ccc4no[nH+]c43)c2)cc1", "atom": "N", "proton_affinity_kj_per_mol": 846}
{"ion_formed": "c1ccc([OH+]Cc2ccc3c(ccc4nonc43)c2)cc1", "atom": "O", "proton_affinity_kj_per_mol": 800}

CCc1cccc(CCC=O)c1:

{"ion_formed": "CCc1cccc(CCC=[OH+])c1", "atom": "O", "proton_affinity_kj_per_mol": 836}

CCC1OC1C(=O)OC:

{"ion_formed": "CCC1OC1C(=[OH+])OC", "atom": "O", "proton_affinity_kj_per_mol": 847}
{"ion_formed": "CCC1[OH+]C1C(=O)OC", "atom": "O", "proton_affinity_kj_per_mol": 826}
{"ion_formed": "CCC1OC1C(=O)[OH+]C", "atom": "O", "proton_affinity_kj_per_mol": 765}

COC(=O)C1CCCC(C(N)=O)C1:

{"ion_formed": "COC(=O)C1CCCC(C(N)=[OH+])C1", "atom": "O", "proton_affinity_kj_per_mol": 895}